## Computed isomers (gas phase, 298.15 K, from a machine-learned potential, ±0.9 kJ/mol)

### C14H16O2

isomer	enthalpy above the lowest of these (kJ/mol)
COc1ccc([C@H]2C=C[C@H](OC)C=C2)cc1	1
COc1ccc([C@H]2C=C[C@@H](OC)C=C2)cc1	0

### C6H9NO3

isomer	enthalpy above the lowest of these (kJ/mol)
CC(=O)O[N@@]1C[C@@H]1C(C)=O	0
CC(=O)O[N@@]1C[C@H]1C(C)=O	0

### C8H15NO2S

isomer	enthalpy above the lowest of these (kJ/mol)
CO[C@@H]1CCCO[C@H]2NCS[C@@H]21	13
CO[C@@H]1CCCO[C@@H]2NCS[C@H]12	6
CO[C@@H]1CCCO[C@@H]2NCS[C@@H]12	5
CO[C@@H]1CCCO[C@H]2NCS[C@H]21	0

### C6H8N2O

isomer	enthalpy above the lowest of these (kJ/mol)
C/C(=C\CC#N)C(N)=O	3
C/C(=C/CC#N)C(N)=O	0

### C7H10O4

isomer	enthalpy above the lowest of these (kJ/mol)
CC(=O)/C=C\[C@@H](O)CC(=O)O	3
CC(=O)/C=C/[C@@H](O)CC(=O)O	0

### C8H9F3O

isomer	enthalpy above the lowest of these (kJ/mol)
C=C(C)CC(=O)/C=C\C(F)(F)F	21
C=C(C)CC(=O)/C=C/C(F)(F)F	0